Isomers of C12H20N4S, computed (isolated molecules, 298.15 K, ±0.7 kcal/mol):

| isomer | relative enthalpy (kcal/mol) |
| --- | --- |
| CC(C)[C@@]1(Nc2ccncc2CN)CCNS1 | 0.0 |
| Cn1nc(CN)c(C[C@@H]2CCC[C@H]3SC[C@@H]23)n1 | 14.9 |